Proton affinities (computed, gas phase, 298.15 K, machine-learned potential, ±0.02 eV)

C=CCNC(=O)NOC

ion formed: atom | proton affinity (eV)
- C=CCNC(=[OH+])NOC: O | 9.331

NC1=CC(=O)OC1=O

- NC1=CC(=[OH+])OC1=O: O | 8.515
- [NH3+]C1=CC(=O)OC1=O: N | 7.754

ONc1cnnnc1

- ONc1cn[nH+]nc1: N | 9.639
- ONc1cnn[nH+]c1: N | 9.243
- O[NH2+]c1cnnnc1: N | 7.818
- [OH2+]Nc1cnnnc1: O | 6.893

N#Cn1nccn1

- N#Cn1ncc[nH+]1: N | 7.872
- [NH+]#Cn1nccn1: N | 7.830

CC1COC(N(C)C)C1

- CC1COC([NH+](C)C)C1: N | 10.020

CP(C)C1CC1F

- C[PH+](C)C1CC1F: P | 9.856